**Bonds broken and formed (calculated, gas phase, 298.15 K, bond dissociation enthalpies in kJ/mol, ±3 kJ/mol)**

CC(=O)Oc1ccc2cc(C(C)=O)oc2c1 + chlorine, ClCl -> CC(=O)c1cc2ccc(Cl)cc2o1 + CC(=O)OCl
Broken: C-O in CC(=O)Oc1ccc2cc(C(C)=O)oc2c1 417, Cl-Cl in chlorine, ClCl 242
Formed: C-Cl in CC(=O)c1cc2ccc(Cl)cc2o1 404, O-Cl in CC(=O)OCl 197
ΔH = 659 - 601 = 58 kJ/mol